Enthalpies of homolysis (calculated, gas phase, 298.15 K, ±0.02 eV)

C#CCS(=O)(=O)NCCc1ccccc1:

bond: radicals formed | enthalpy of homolysis (eV)
- C-H: [C]#CCS(=O)(=O)NCCc1ccccc1 + [H] | 5.824
- C-C: [C]#C + [CH2]S(=O)(=O)NCCc1ccccc1 | 5.457
- C-H: C#CCS(=O)(=O)NCCc1cc[c]cc1 + [H] | 4.902
- C-H: C#CCS(=O)(=O)NCCc1c[c]ccc1 + [H] | 4.896
- C-H: C#CCS(=O)(=O)NCCc1[c]cccc1 + [H] | 4.890
- C-C: C#CCS(=O)(=O)NC[CH2] + [c]1ccccc1 | 4.564
- N-H: C#CCS(=O)(=O)[N]CCc1ccccc1 + [H] | 4.481
- C-H: C#CCS(=O)(=O)N[CH]Cc1ccccc1 + [H] | 4.096
- C-N: C#CCS([NH])(=O)=O + [CH2]Cc1ccccc1 | 4.033
- C-H: C#C[CH]S(=O)(=O)NCCc1ccccc1 + [H] | 3.934
- C-H: C#CCS(=O)(=O)NC[CH]c1ccccc1 + [H] | 3.924
- N-S: C#CC[S](=O)=O + [NH]CCc1ccccc1 | 3.380
- C-C: C#CCS(=O)(=O)N[CH2] + [CH2]c1ccccc1 | 3.331
- C-S: C#C[CH2] + O=[S](=O)NCCc1ccccc1 | 2.673

c1cnc2c(c1)CCC2:

- C-H: [c]1cnc2c(c1)CCC2 + [H] | 4.909
- C-H: [c]1ccnc2c1CCC2 + [H] | 4.831
- C-H: [c]1ccc2c(n1)CCC2 + [H] | 4.672
- C-H: [CH]1Cc2cccnc2C1 + [H] | 4.210
- C-H: [CH]1CCc2cccnc21 + [H] | 3.807
- C-H: [CH]1CCc2ncccc21 + [H] | 3.759

CC(=O)Oc1cc(CO)nc(C(C)(C)C)n1:

- C-H: CC(=O)Oc1[c]c(CO)nc(C(C)(C)C)n1 + [H] | 4.972
- O-H: CC(=O)Oc1cc(C[O])nc(C(C)(C)C)n1 + [H] | 4.613
- C-H: [CH2]C(C)(C)c1nc(CO)cc(OC(C)=O)n1 + [H] | 4.476
- C-C: CC(=O)Oc1cc(CO)n[c]n1 + C[C](C)C | 4.347
- C-H: [CH2]C(=O)Oc1cc(CO)nc(C(C)(C)C)n1 + [H] | 4.270
- C-O: CC([O])=O + CC(C)(C)c1n[c]cc(CO)n1 | 4.262
- C-C: CC(=O)Oc1c[c]nc(C(C)(C)C)n1 + [CH2]O | 4.239
- C-C: [CH3] + CC(C)(C)c1nc(CO)cc(O[C]=O)n1 | 4.009
- C-O: C[C]=O + CC(C)(C)c1nc([O])cc(CO)n1 | 3.702
- C-O: [CH2]c1cc(OC(C)=O)nc(C(C)(C)C)n1 + [OH] | 3.697
- C-H: CC(=O)Oc1cc([CH]O)nc(C(C)(C)C)n1 + [H] | 3.438
- C-C: C[C](C)c1nc(CO)cc(OC(C)=O)n1 + [CH3] | 3.276

Fc1ccc2cccnc2c1:

- C-F: [F] + [c]1ccc2cccnc2c1 | 5.484
- C-H: Fc1[c]c2ncccc2cc1 + [H] | 5.104
- C-H: Fc1[c]cc2cccnc2c1 + [H] | 5.004
- C-H: Fc1ccc2c[c]cnc2c1 + [H] | 4.927
- C-H: Fc1c[c]c2cccnc2c1 + [H] | 4.913
- C-H: Fc1ccc2[c]ccnc2c1 + [H] | 4.878
- C-H: Fc1ccc2cc[c]nc2c1 + [H] | 4.608